# Enthalpies of isomers, computed (isolated molecules, 298.15 K, ±0.3 kcal/mol)

## C14H28N2O

isomer	enthalpy above the lowest of these (kcal/mol)
C[C@H](CN)O[C@@H]1CCCCC[C@]2(C)CCN[C@H]12	3.1
C[C@H](CN)O[C@H]1CCCCC[C@@]2(C)CCN[C@@H]12	2.8
C[C@H](CN)O[C@H]1CCCCC[C@]2(C)CCN[C@H]12	2.2
C[C@H](CN)O[C@H]1CCCCC[C@@]2(C)CCN[C@H]12	0.0

## C18H34N4O

isomer	enthalpy above the lowest of these (kcal/mol)
CC[C@H]1C[C@H](/C=N/O)C[C@H]2NCC[C@H](N[C@@H]3CCCNCC3)[C@@H]12	2.3
CC[C@H]1C[C@H](/C=N/O)C[C@H]2NCC[C@@H](N[C@H]3CCCNCC3)[C@@H]12	0.5
CC[C@H]1C[C@H](/C=N/O)C[C@H]2NCC[C@H](N[C@H]3CCCNCC3)[C@H]12	0.1
CC[C@H]1C[C@H](/C=N/O)C[C@@H]2NCC[C@H](N[C@H]3CCCNCC3)[C@H]12	0.0

## C11H9N

isomer	enthalpy above the lowest of these (kcal/mol)
C#C/C=C\C(=C)c1ccncc1	1.4
C#C/C=C/C(=C)c1ccncc1	0.0